A relaxed molecule: computed positions (Å); atoms in no particular order

atom x y z
H1 0.857 -3.106 -1.205
C2 0.160 -2.661 -1.912
H3 -0.485 -2.750 0.806
C4 -0.694 -0.533 -2.702
H5 0.535 -2.824 -2.919
H6 -1.733 -0.882 -2.744
H7 1.742 1.829 0.690
O8 -0.892 1.731 1.706
O9 -0.227 3.692 2.904
O10 0.944 1.554 3.355
C11 -0.498 -1.678 0.740
H12 -0.812 -3.161 -1.812
C13 -0.748 -0.745 1.808
H14 -0.689 0.533 -2.502
C15 -0.286 -0.930 -0.378
H16 -0.945 -0.951 2.843
S17 0.340 2.474 2.457
N18 0.070 -1.233 -1.675
O19 -0.394 0.401 -0.091
H20 2.293 3.300 1.541
H21 0.927 3.399 0.390
C22 1.438 2.779 1.119
H23 -0.223 -0.712 -3.665
C24 -0.682 0.473 1.242

Bonds of each atom but hydrogen, with their lengths:
C2: H1 1.088, H5 1.087, H12 1.098, N18 1.450
C4: H6 1.097, H14 1.085, N18 1.459, H23 1.087
O8: S17 1.623, C24 1.357
O9: S17 1.416
O10: S17 1.420
C11: H3 1.074, C13 1.440, C15 1.362
C13: C11 1.440, H16 1.074, C24 1.345
C15: C11 1.362, N18 1.379, O19 1.366
S17: O8 1.623, O9 1.416, O10 1.420, C22 1.758
N18: C2 1.450, C4 1.459, C15 1.379
O19: C15 1.366, C24 1.366
C22: H7 1.086, S17 1.758, H20 1.087, H21 1.085
C24: O8 1.357, C13 1.345, O19 1.366

Double bonds: O9=S17, O10=S17
Aromatic bonds: C11:C13, C11:C15, C13:C24, C15:O19, O19:C24

SMILES: CN(C)c1ccc(OS(C)(=O)=O)o1

Atoms in the order of the SMILES: C4, N18, C2, C15, C11, C13, C24, O8, S17, C22, O10, O9, O19